Bond strengths of O=c1cc(CO)[nH]c(=O)[nH]1 (computed, gas phase, 298.15 K, ±2 kJ/mol)

bond: radicals formed | bond dissociation enthalpy (kJ/mol)
- N-H: O=C1C=C(CO)NC(=O)[N]1 + [H] (hydrogen atom) | 510.6
- C-H: O=c1[c]c(CO)[nH]c(=O)[nH]1 + [H] (hydrogen atom) | 500.1
- O-H: [O]Cc1cc(=O)[nH]c(=O)[nH]1 + [H] (hydrogen atom) | 442.7
- C-C: O=c1c[c][nH]c(=O)[nH]1 + [CH2]O | 430.1
- N-H: O=C1C=C(CO)[N]C(=O)N1 + [H] (hydrogen atom) | 422.0
- C-H: O=c1cc([CH]O)[nH]c(=O)[nH]1 + [H] (hydrogen atom) | 345.1
- C-O: [CH2]c1cc(=O)[nH]c(=O)[nH]1 + [OH] (hydroxyl radical) | 343.7